## Bond strengths of NCC(CC=O)c1ccc([N+](=O)[O-])cc1 (calculated, isolated molecules, 298.15 K, some bonds left out, machine-learned potential, ±0.03 eV)

bond	radicals formed	bond dissociation enthalpy (eV)
C-N	[NH2] (amino radical) + [CH2]C(CC=O)c1ccc([N+](=O)[O-])cc1	3.768
C-C	[CH2]N + O=CC[CH]c1ccc([N+](=O)[O-])cc1	3.046
C-C	NC[CH]c1ccc([N+](=O)[O-])cc1 + [CH2]C=O	3.072
C-C	[CH2]C(CN)c1ccc([N+](=O)[O-])cc1 + [CH]=O (formyl radical)	3.634
C-C	NC[CH]CC=O + O=[N+]([O-])c1cc[c]cc1	4.501
N-H	[NH]CC(CC=O)c1ccc([N+](=O)[O-])cc1 + [H] (hydrogen atom)	4.320
C-H	N[CH]C(CC=O)c1ccc([N+](=O)[O-])cc1 + [H] (hydrogen atom)	4.002
C-H	NC[C](CC=O)c1ccc([N+](=O)[O-])cc1 + [H] (hydrogen atom)	3.853
C-H	NCC([CH]C=O)c1ccc([N+](=O)[O-])cc1 + [H] (hydrogen atom)	4.001
C-H	NCC(C[C]=O)c1ccc([N+](=O)[O-])cc1 + [H] (hydrogen atom)	3.891
C-H	NCC(CC=O)c1[c]cc([N+](=O)[O-])cc1 + [H] (hydrogen atom)	4.910
C-H	NCC(CC=O)c1c[c]c([N+](=O)[O-])cc1 + [H] (hydrogen atom)	5.004